Conformers, computed (gas phase, atoms numbered as in the SMILES, hydrogens last, machine-learned potential, ±0.004 eV)

CC(=O)N/C=N/OC(=O)CP(C)C:

conformer: shape, energy above the lowest (eV)
1: C1-C2-N4-C5 177°; C2-N4-C5-N6 -179°; C5-N6-O7-C8 -171°; N6-O7-C8-O9 5°; O7-C8-C10-P11 98°, 0.000
2: C1-C2-N4-C5 178°; C2-N4-C5-N6 178°; C5-N6-O7-C8 164°; N6-O7-C8-O9 -6°; O7-C8-C10-P11 -99°, 0.002
3: C1-C2-N4-C5 -179°; C2-N4-C5-N6 -179°; C5-N6-O7-C8 173°; N6-O7-C8-O9 1°; O7-C8-C10-P11 95°, 0.053
4: C1-C2-N4-C5 -177°; C2-N4-C5-N6 -179°; C5-N6-O7-C8 -175°; N6-O7-C8-O9 1°; O7-C8-C10-P11 -83°, 0.087
5: C1-C2-N4-C5 1°; C2-N4-C5-N6 177°; C5-N6-O7-C8 174°; N6-O7-C8-O9 2°; O7-C8-C10-P11 97°, 0.094

CC(=O)N/C=N/OC(=O)C[S@](C)=O:

1: C1-C2-N4-C5 178°; C2-N4-C5-N6 -180°; C5-N6-O7-C8 177°; N6-O7-C8-O9 -1°; O7-C8-C10-S11 -104°, 0.000
2: C1-C2-N4-C5 179°; C2-N4-C5-N6 -180°; C5-N6-O7-C8 -172°; N6-O7-C8-O9 0°; O7-C8-C10-S11 -98°, 0.000
3: C1-C2-N4-C5 179°; C2-N4-C5-N6 -178°; C5-N6-O7-C8 164°; N6-O7-C8-O9 -1°; O7-C8-C10-S11 97°, 0.002
4: C1-C2-N4-C5 -178°; C2-N4-C5-N6 -179°; C5-N6-O7-C8 -171°; N6-O7-C8-O9 1°; O7-C8-C10-S11 -99°, 0.002
5: C1-C2-N4-C5 -177°; C2-N4-C5-N6 -179°; C5-N6-O7-C8 164°; N6-O7-C8-O9 0°; O7-C8-C10-S11 97°, 0.002

CC(=O)N/C=N/OC(=O)Cc1ccc(Cl)cc1:

1: C1-C2-N4-C5 179°; C2-N4-C5-N6 -179°; C5-N6-O7-C8 177°; N6-O7-C8-O9 0°; O7-C8-C10-C11 95°, 0.000
2: C1-C2-N4-C5 -178°; C2-N4-C5-N6 180°; C5-N6-O7-C8 -174°; N6-O7-C8-O9 -1°; O7-C8-C10-C11 -85°, 0.001
3: C1-C2-N4-C5 -180°; C2-N4-C5-N6 180°; C5-N6-O7-C8 -176°; N6-O7-C8-O9 0°; O7-C8-C10-C11 -92°, 0.004
4: C1-C2-N4-C5 -179°; C2-N4-C5-N6 -180°; C5-N6-O7-C8 -178°; N6-O7-C8-O9 0°; O7-C8-C10-C11 179°, 0.033

CC(=O)N/C=N\OC(=O)Cc1ccc(Cl)cc1:

1: C1-C2-N4-C5 180°; C2-N4-C5-N6 177°; C5-N6-O7-C8 -148°; N6-O7-C8-O9 0°; O7-C8-C10-C11 -40°, 0.000
2: C1-C2-N4-C5 178°; C2-N4-C5-N6 -179°; C5-N6-O7-C8 -174°; N6-O7-C8-O9 -179°; O7-C8-C10-C11 78°, 0.009
3: C1-C2-N4-C5 178°; C2-N4-C5-N6 178°; C5-N6-O7-C8 -171°; N6-O7-C8-O9 -179°; O7-C8-C10-C11 77°, 0.014
4: C1-C2-N4-C5 180°; C2-N4-C5-N6 -180°; C5-N6-O7-C8 173°; N6-O7-C8-O9 179°; O7-C8-C10-C11 -77°, 0.018
5: C1-C2-N4-C5 -179°; C2-N4-C5-N6 -179°; C5-N6-O7-C8 179°; N6-O7-C8-O9 -180°; O7-C8-C10-C11 180°, 0.042

CC(=O)NCC(=O)O/N=C\C(F)F:

1: C1-C2-N4-C5 174°; C2-N4-C5-C6 -75°; N4-C5-C6-O7 -169°; C5-C6-O8-N9 179°; C6-O8-N9-C10 -153°, 0.000
2: C1-C2-N4-C5 180°; C2-N4-C5-C6 179°; N4-C5-C6-O7 0°; C5-C6-O8-N9 1°; C6-O8-N9-C10 -180°, 0.004
3: C1-C2-N4-C5 -179°; C2-N4-C5-C6 179°; N4-C5-C6-O7 -1°; C5-C6-O8-N9 180°; C6-O8-N9-C10 180°, 0.027
4: C1-C2-N4-C5 167°; C2-N4-C5-C6 -83°; N4-C5-C6-O7 -5°; C5-C6-O8-N9 -1°; C6-O8-N9-C10 -178°, 0.037

CC(=O)NCC(=O)O/N=C/CC(=O)O:

1: C1-C2-N4-C5 180°; C2-N4-C5-C6 178°; N4-C5-C6-O7 1°; C5-C6-O8-N9 1°; C6-O8-N9-C10 -179°, 0.000
2: C1-C2-N4-C5 -179°; C2-N4-C5-C6 -180°; N4-C5-C6-O7 0°; C5-C6-O8-N9 -180°; C6-O8-N9-C10 -179°, 0.009
3: C1-C2-N4-C5 167°; C2-N4-C5-C6 -87°; N4-C5-C6-O7 -12°; C5-C6-O8-N9 174°; C6-O8-N9-C10 168°, 0.047
4: C1-C2-N4-C5 178°; C2-N4-C5-C6 -173°; N4-C5-C6-O7 1°; C5-C6-O8-N9 -179°; C6-O8-N9-C10 -177°, 0.053